Computed electron affinities of radicals (gas phase, 298.15 K, ±0.02 eV)

{"radical": "CN([CH]C=O)C(=O)CC(C)(C)C", "anion": "CN([CH-]C=O)C(=O)CC(C)(C)C", "electron_affinity_ev": 2.132}
{"radical": "CN(CC=O)C(=O)[CH]C(C)(C)C", "anion": "CN(CC=O)C(=O)[CH-]C(C)(C)C", "electron_affinity_ev": 1.903}